Distorted molecules: computed forces (eV/Å, ±0.009) and positions (Å); atoms in the order of the SMILES, hydrogens last

**C#Cc1cccc([S@@](C)=O)c1**

Energy above the relaxed shape: 1.742 eV

19
forces, positions
C 10.280 -1.387 -12.064 1.691 -0.299 -3.657
C -11.870 1.563 13.498 0.940 -0.195 -2.869
C 2.045 -0.139 -1.601 0.032 -0.068 -1.669
C -0.284 0.479 -0.234 -1.163 0.628 -1.734
C -0.416 -0.559 -0.792 -1.959 0.796 -0.603
C -2.128 1.882 -0.368 -1.574 0.172 0.593
C 0.943 -1.960 0.648 -0.354 -0.387 0.664
S -1.673 2.664 1.885 0.063 -1.262 2.212
C -4.211 0.570 2.751 1.307 0.087 2.670
O 2.342 -0.830 -1.863 -1.141 -0.989 3.169
C 2.493 -1.294 0.665 0.452 -0.563 -0.449
H 0.231 -0.052 0.312 2.251 -0.369 -4.560
H -0.306 0.063 0.075 -1.417 1.049 -2.696
H 0.667 -0.156 0.411 -2.946 1.265 -0.743
H 0.388 -0.274 0.183 -2.261 0.237 1.431
H 0.686 -1.737 -0.207 0.729 1.083 2.743
H 2.865 0.118 -2.712 2.010 0.147 1.966
H 0.149 -0.138 0.025 1.688 -0.155 3.655
H -2.200 1.189 -0.611 1.480 -1.124 -0.299

**C/C(=C\CC(=O)O)[C@@H]1CO1**

Energy above the relaxed shape: 1.227 eV

20
forces, positions
C -0.271 -0.660 -1.185 -0.004 0.336 -1.971
C 0.770 -1.093 2.603 -0.587 -0.242 -0.734
C 0.220 -0.445 -0.881 0.144 -0.648 0.360
C -2.593 -0.038 0.448 1.690 -0.680 0.476
C 4.182 -4.698 -4.450 2.102 0.284 1.567
O -4.404 5.033 3.848 1.441 1.048 2.066
O 1.429 1.428 2.550 3.431 0.170 1.739
C 2.866 1.563 -2.041 -2.090 -0.341 -0.632
C 0.057 3.462 2.279 -2.822 0.545 0.231
O -1.149 -1.740 3.067 -2.675 -0.833 0.452
H -0.234 0.203 -0.221 -0.346 1.355 -2.102
H 0.036 -0.117 0.202 1.081 0.376 -1.982
H 0.175 0.761 0.899 -0.305 -0.275 -2.876
H -0.097 0.634 -0.888 -0.330 -1.117 1.249
H 0.642 0.362 -0.603 2.143 -0.440 -0.454
H 0.218 -0.253 0.100 1.989 -1.683 0.743
H -0.590 -1.460 -1.993 3.682 0.796 2.517
H -0.835 -0.640 -2.209 -2.573 -0.588 -1.506
H 1.669 -0.595 0.359 -3.878 0.917 0.000
H -2.092 -1.708 -1.884 -2.120 1.232 0.967

**CNC(=O)C[N+](=O)[O-]**

Energy above the relaxed shape: 0.209 eV

14
forces, positions
C 0.110 0.639 0.313 -0.818 1.651 -1.292
N -0.154 -2.304 -0.749 -0.153 0.799 -0.328
C 0.265 1.990 1.099 -0.056 -0.567 -0.594
O -0.064 -0.356 -0.156 -0.455 -1.076 -1.612
C -1.511 1.351 0.039 0.700 -1.413 0.469
N -0.138 -2.099 -1.730 0.472 -0.920 1.905
O 0.406 1.096 0.144 -0.122 -1.720 2.623
O -0.001 0.513 0.896 0.910 0.177 2.168
H 0.415 -0.065 -0.037 -1.912 1.664 -1.159
H -0.310 -0.546 -0.375 -0.425 2.674 -1.130
H -0.064 0.259 0.173 -0.585 1.277 -2.292
H 0.051 0.265 0.189 0.214 1.130 0.539
H 1.155 0.019 0.066 1.728 -1.339 0.241
H -0.160 -0.762 0.128 0.325 -2.403 0.396

**FC(F)c1cccc(/C=C\Oc2ccccc2)c1**

Energy above the relaxed shape: 1.404 eV

30
forces, positions
F -0.001 0.004 0.002 3.267 -1.408 -3.064
C -0.001 -0.016 -0.020 2.540 -0.273 -2.867
F -0.006 0.000 0.002 2.966 0.615 -3.809
C 0.029 -0.002 0.006 2.764 0.266 -1.492
C -0.036 0.013 0.026 4.048 0.641 -1.097
C 0.011 -0.001 -0.015 4.239 1.137 0.184
C 0.020 0.012 0.015 3.162 1.255 1.055
C 0.008 0.001 0.011 1.869 0.884 0.671
C 0.004 0.009 0.017 0.792 1.043 1.645
C 0.063 -0.006 -0.014 -0.511 0.760 1.532
O 0.032 0.016 0.142 -1.080 0.294 0.383
C 0.912 0.372 0.052 -2.313 -0.309 0.494
C -0.036 -0.044 0.102 -2.674 -1.069 1.599
C -0.033 -0.487 0.885 -3.931 -1.670 1.624
C -0.060 -2.293 4.408 -4.805 -1.526 0.554
C -7.419 1.203 -9.169 -4.284 -0.799 -0.386
C 4.616 1.566 1.182 -3.174 -0.162 -0.588
C -0.020 0.007 0.004 1.688 0.384 -0.628
H 0.003 0.004 0.000 1.495 -0.504 -3.068
H 0.014 -0.006 -0.008 4.874 0.546 -1.786
H -0.017 -0.011 -0.001 5.227 1.436 0.507
H -0.005 -0.006 -0.017 3.322 1.644 2.052
H -0.001 -0.004 -0.012 1.078 1.460 2.602
H -0.013 0.002 0.010 -1.198 0.939 2.347
H -0.014 0.006 -0.024 -1.982 -1.209 2.417
H 0.086 -0.021 0.108 -4.216 -2.261 2.482
H 0.053 0.199 -0.339 -5.776 -1.997 0.580
H 2.176 -0.366 2.699 -5.092 -0.661 -1.390
H -0.368 -0.152 -0.052 -2.860 0.433 -1.433
H 0.004 -0.003 0.000 0.702 0.093 -0.957

**CC#C/C=C\c1cccc(CC#N)c1**

Energy above the relaxed shape: 0.528 eV

25
forces, positions
C 0.027 -0.003 0.006 -1.543 -0.915 -3.598
C -0.052 0.014 -0.035 -0.395 -1.232 -2.756
C 0.085 -0.022 0.072 0.550 -1.478 -2.041
C 0.225 -0.332 -0.333 1.698 -1.824 -1.280
C -0.015 -1.105 -1.706 2.058 -1.364 -0.064
C 3.630 1.858 5.842 1.324 -0.444 0.700
C -1.597 -0.414 -1.941 2.068 -0.006 1.971
C 0.584 -0.625 -0.463 1.502 0.905 2.854
C -0.613 0.064 -0.409 0.243 1.429 2.596
C 0.244 0.363 0.734 -0.452 1.037 1.451
C 0.003 -0.038 -0.012 -1.828 1.629 1.224
C 0.034 0.032 0.055 -2.474 1.185 -0.008
N -0.045 -0.024 -0.069 -2.985 0.836 -0.982
C -1.958 -0.055 -1.688 0.117 0.130 0.569
H -0.007 0.007 0.008 -2.323 -0.434 -3.012
H 0.000 -0.006 0.004 -1.946 -1.820 -4.050
H 0.001 -0.002 0.003 -1.248 -0.240 -4.400
H -0.010 -0.014 -0.066 2.364 -2.538 -1.749
H -0.125 0.178 0.152 2.991 -1.750 0.328
H -0.015 -0.060 -0.095 3.049 -0.413 2.175
H 0.022 -0.019 -0.005 2.041 1.206 3.741
H -0.012 -0.006 -0.012 -0.201 2.140 3.282
H 0.004 -0.002 -0.011 -2.486 1.372 2.055
H -0.001 0.004 -0.010 -1.765 2.718 1.195
H -0.411 0.208 -0.022 -0.425 -0.172 -0.315

**C#CC/C=C\C(=O)Cc1ccco1**

Energy above the relaxed shape: 1.865 eV

23
forces, positions
C -0.796 -0.875 -1.067 -0.157 2.893 4.426
C 0.207 0.364 1.044 -0.624 2.215 3.512
C -1.510 0.561 2.971 -1.138 1.350 2.384
C 2.606 2.161 -5.289 -0.391 1.612 1.209
C -1.149 -0.975 1.461 -0.420 0.928 0.019
C -1.905 -1.370 0.414 -1.296 -0.278 -0.123
O 3.000 1.558 -2.656 -2.153 -0.703 0.724
C -2.451 -3.792 5.538 -1.134 -1.008 -1.575
C 2.006 1.000 -2.183 0.218 -1.406 -1.800
C -2.343 -0.440 2.120 1.060 -1.055 -2.867
C 5.875 -0.410 -2.335 2.229 -1.679 -2.498
C -4.509 1.738 -0.868 2.226 -2.334 -1.324
O 1.193 -0.400 0.248 0.850 -2.153 -0.883
H -0.152 -0.392 -0.673 0.169 3.478 5.277
H 0.007 -0.170 0.285 -1.039 0.298 2.632
H 1.395 0.101 0.013 -2.266 1.466 2.260
H -1.214 -1.569 1.155 0.270 2.557 1.051
H -0.113 0.149 0.659 0.159 1.179 -0.876
H 1.115 2.705 -0.792 -1.760 -2.051 -1.368
H -0.714 1.145 -1.924 -1.608 -0.405 -2.258
H 0.126 -0.210 0.019 0.815 -0.417 -3.699
H -1.582 -0.048 1.018 3.191 -1.636 -3.125
H 0.911 -0.830 0.841 2.857 -2.858 -0.695

**OC(O)(F)CCl**

Energy above the relaxed shape: 2.484 eV

10
forces, positions
O -3.042 1.398 5.685 -0.369 1.290 0.689
C 3.342 -6.160 -8.316 0.297 0.311 0.263
O -0.294 5.326 3.191 1.257 0.673 -0.791
F -0.212 0.356 3.285 1.124 -0.469 0.988
C 5.275 -4.064 6.201 -0.529 -0.796 -0.544
Cl -0.126 0.120 0.179 -1.724 -1.518 0.590
H 1.216 1.733 -2.434 -0.913 0.858 1.495
H -1.016 -3.711 -2.437 1.614 1.623 -0.314
H -1.805 2.489 0.083 0.220 -1.707 -0.773
H -3.337 2.513 -5.439 -1.056 -0.457 -1.257

**O=C(O)C/C=N/Cc1ccccc1**

Energy above the relaxed shape: 0.294 eV

24
forces, positions
O 0.187 0.115 -0.279 3.116 -0.629 -3.721
C -0.382 -0.038 0.125 2.212 -0.659 -2.938
O 1.470 0.500 -1.622 1.167 0.167 -3.001
C 0.477 -0.858 0.872 2.215 -1.680 -1.819
C 0.745 -1.611 0.499 1.056 -1.740 -0.859
N -1.349 0.809 0.514 0.060 -0.994 -0.960
C -0.347 1.138 -2.320 -1.016 -1.124 0.049
C -0.063 1.387 1.219 -1.096 0.126 0.835
C -0.016 -0.714 0.951 -1.585 1.323 0.279
C 0.071 1.080 -0.376 -1.702 2.476 1.046
C 0.679 -1.285 0.841 -1.259 2.515 2.353
C -0.493 0.679 -0.518 -0.731 1.326 2.922
C -0.014 -0.594 -1.007 -0.668 0.154 2.185
H -1.228 -0.424 1.333 0.593 0.003 -2.268
H 0.033 0.736 0.117 2.330 -2.699 -2.254
H -0.497 -0.106 -0.472 3.138 -1.517 -1.216
H 0.301 0.766 -0.739 1.068 -2.550 -0.066
H 0.405 -0.084 0.312 -1.954 -1.252 -0.525
H 0.240 -1.389 1.074 -0.853 -1.962 0.653
H -0.167 -0.006 -0.892 -1.961 1.323 -0.710
H 0.094 -0.687 0.082 -2.080 3.413 0.607
H -0.155 -0.057 -0.270 -1.276 3.409 2.969
H 0.175 0.035 0.442 -0.401 1.328 3.937
H -0.168 0.610 0.115 -0.275 -0.790 2.588